Calculated positions (Å) and forces (eV/Å, ±0.009), one bond to hydrogen stretched or pressed. Atoms in the order of the SMILES, hydrogens last

| molecule | bond | relaxed length (Å) | length (Å) | force on H, away from its neighbour (eV/Å) | energy above the relaxed shape (eV) |
| --- | --- | --- | --- | --- | --- |
| CP(C)C[C@@H](C=O)c1ccc(C(F)(F)F)cc1 | C17–H31 | 1.09 | 0.99 | 3.89 | 0.16 |
| CSCCS | C3–H10 | 1.10 | 1.01 | 3.65 | 0.15 |
| CCC(=O)OC(=O)C[C@@H]1CO1 | C2–H16 | 1.09 | 1.20 | -2.61 | 0.16 |
| N#CC/C=C/C=N\[C@@H]1CO1 | C3–H11 | 1.09 | 1.31 | -3.87 | 0.52 |

CP(C)C[C@@H](C=O)c1ccc(C(F)(F)F)cc1

| atom | x (Å) | y (Å) | z (Å) | Fx (eV/Å) | Fy (eV/Å) | Fz (eV/Å) |
| --- | --- | --- | --- | --- | --- | --- |
| C1 | -0.98 | -0.92 | 1.80 | 0.01 | 0.01 | 0.01 |
| P2 | -1.71 | 0.76 | 1.72 | -0.01 | 0.00 | 0.01 |
| C3 | -1.74 | 1.13 | 3.52 | -0.02 | 0.00 | 0.00 |
| C4 | -0.24 | 1.79 | 1.28 | 0.00 | 0.01 | -0.02 |
| C5 | -0.03 | 1.94 | -0.23 | 0.04 | -0.02 | 0.01 |
| C6 | 1.09 | 2.91 | -0.55 | -0.01 | -0.01 | 0.00 |
| O7 | 1.77 | 3.46 | 0.27 | 0.01 | 0.00 | 0.00 |
| C8 | 0.25 | 0.63 | -0.91 | -0.07 | -0.04 | -0.06 |
| C9 | -0.71 | 0.02 | -1.73 | 0.01 | -0.01 | 0.01 |
| C10 | -0.47 | -1.22 | -2.30 | 0.00 | 0.03 | 0.01 |
| C11 | 0.74 | -1.86 | -2.06 | 0.00 | -0.03 | -0.02 |
| C12 | 0.97 | -3.23 | -2.64 | 0.02 | -0.03 | 0.01 |
| F13 | 2.27 | -3.52 | -2.74 | -0.02 | 0.01 | 0.00 |
| F14 | 0.44 | -3.35 | -3.86 | -0.01 | 0.01 | 0.00 |
| F15 | 0.41 | -4.18 | -1.88 | 0.01 | 0.02 | -0.01 |
| C16 | 1.71 | -1.27 | -1.27 | -0.06 | -0.02 | -0.04 |
| C17 | 1.46 | -0.03 | -0.70 | -2.59 | -1.57 | -2.15 |
| H18 | -1.68 | -1.57 | 2.32 | -0.01 | -0.01 | 0.00 |
| H19 | -0.03 | -0.92 | 2.35 | 0.00 | 0.00 | 0.00 |
| H20 | -0.81 | -1.32 | 0.81 | 0.01 | 0.00 | -0.01 |
| H21 | -2.06 | 2.16 | 3.68 | 0.00 | 0.00 | 0.00 |
| H22 | -2.46 | 0.47 | 4.00 | 0.01 | 0.01 | 0.00 |
| H23 | -0.76 | 0.99 | 3.98 | 0.01 | -0.01 | 0.00 |
| H24 | -0.40 | 2.78 | 1.71 | 0.00 | 0.00 | 0.01 |
| H25 | 0.67 | 1.40 | 1.75 | 0.00 | 0.00 | 0.00 |
| H26 | -0.94 | 2.36 | -0.68 | -0.02 | 0.01 | -0.01 |
| H27 | 1.26 | 3.08 | -1.63 | 0.00 | 0.00 | 0.00 |
| H28 | -1.65 | 0.52 | -1.90 | -0.02 | 0.00 | 0.00 |
| H29 | -1.22 | -1.69 | -2.93 | 0.01 | 0.00 | 0.00 |
| H30 | 2.65 | -1.77 | -1.09 | 0.01 | 0.00 | 0.01 |
| H31 | 2.15 | 0.39 | -0.12 | 2.71 | 1.64 | 2.25 |

CSCCS

| atom | x (Å) | y (Å) | z (Å) | Fx (eV/Å) | Fy (eV/Å) | Fz (eV/Å) |
| --- | --- | --- | --- | --- | --- | --- |
| C1 | -0.47 | -1.78 | -0.63 | 0.00 | 0.01 | 0.02 |
| S2 | 0.83 | -0.63 | -1.12 | 0.01 | 0.02 | -0.06 |
| C3 | 1.00 | 0.30 | 0.41 | -0.60 | 2.29 | -2.54 |
| C4 | -0.19 | 1.18 | 0.77 | -0.02 | 0.06 | -0.06 |
| S5 | -0.48 | 2.52 | -0.40 | -0.01 | 0.01 | 0.00 |
| H6 | -0.59 | -2.49 | -1.44 | 0.00 | 0.00 | 0.00 |
| H7 | -1.42 | -1.27 | -0.46 | 0.00 | 0.00 | 0.00 |
| H8 | -0.18 | -2.32 | 0.27 | -0.01 | -0.02 | 0.00 |
| H9 | 1.89 | 0.92 | 0.28 | -0.03 | 0.04 | -0.05 |
| H10 | 1.18 | -0.35 | 1.16 | 0.64 | -2.39 | 2.69 |
| H11 | 0.00 | 1.67 | 1.72 | 0.00 | -0.01 | 0.01 |
| H12 | -1.09 | 0.58 | 0.88 | 0.01 | 0.00 | 0.01 |
| H13 | -0.50 | 1.74 | -1.49 | 0.00 | 0.00 | 0.00 |

CCC(=O)OC(=O)C[C@@H]1CO1

| atom | x (Å) | y (Å) | z (Å) | Fx (eV/Å) | Fy (eV/Å) | Fz (eV/Å) |
| --- | --- | --- | --- | --- | --- | --- |
| C1 | -1.85 | 1.08 | -3.58 | 0.07 | 0.07 | 0.00 |
| C2 | -0.68 | 0.67 | -2.70 | 1.53 | 1.72 | 0.14 |
| C3 | -1.11 | 0.34 | -1.30 | 0.08 | 0.10 | 0.02 |
| O4 | -2.20 | 0.46 | -0.84 | 0.01 | -0.01 | -0.03 |
| O5 | -0.04 | -0.19 | -0.59 | -0.01 | -0.02 | 0.01 |
| C6 | 0.00 | -0.03 | 0.78 | 0.02 | -0.01 | -0.02 |
| O7 | -0.48 | 0.90 | 1.35 | -0.02 | 0.02 | 0.01 |
| C8 | 0.79 | -1.14 | 1.41 | -0.01 | 0.00 | 0.03 |
| C9 | 0.95 | -0.94 | 2.89 | -0.01 | -0.01 | -0.03 |
| C10 | 2.14 | -0.31 | 3.44 | 0.02 | 0.02 | -0.02 |
| O11 | 1.97 | -1.73 | 3.49 | 0.00 | -0.02 | 0.01 |
| H12 | -1.50 | 1.31 | -4.58 | 0.00 | 0.00 | 0.01 |
| H13 | -2.34 | 1.97 | -3.17 | 0.00 | -0.01 | 0.00 |
| H14 | -2.59 | 0.29 | -3.64 | 0.02 | -0.01 | 0.01 |
| H15 | -0.16 | -0.20 | -3.10 | 0.08 | 0.06 | 0.00 |
| H16 | 0.14 | 1.54 | -2.62 | -1.78 | -1.91 | -0.15 |
| H17 | 1.76 | -1.20 | 0.93 | 0.01 | 0.00 | -0.01 |
| H18 | 0.28 | -2.08 | 1.20 | 0.00 | 0.00 | 0.00 |
| H19 | 0.03 | -0.89 | 3.46 | -0.01 | 0.00 | 0.01 |
| H20 | 2.08 | 0.19 | 4.40 | 0.00 | 0.00 | 0.00 |
| H21 | 2.91 | 0.03 | 2.77 | -0.02 | 0.00 | 0.01 |

N#CC/C=C/C=N\[C@@H]1CO1

| atom | x (Å) | y (Å) | z (Å) | Fx (eV/Å) | Fy (eV/Å) | Fz (eV/Å) |
| --- | --- | --- | --- | --- | --- | --- |
| N1 | 0.98 | -0.12 | -3.43 | 0.01 | 0.07 | -0.04 |
| C2 | 1.07 | -1.00 | -2.68 | -0.10 | -0.29 | 0.07 |
| C3 | 1.18 | -2.11 | -1.74 | -1.92 | -2.40 | -1.03 |
| C4 | 0.78 | -1.75 | -0.34 | -0.08 | -0.17 | -0.14 |
| C5 | 0.35 | -0.55 | 0.07 | 0.00 | 0.00 | -0.04 |
| C6 | 0.02 | -0.35 | 1.48 | 0.03 | 0.01 | 0.01 |
| N7 | -0.35 | 0.70 | 2.09 | -0.01 | 0.01 | -0.01 |
| C8 | -0.55 | 1.94 | 1.42 | 0.00 | 0.01 | 0.01 |
| C9 | -1.89 | 2.38 | 1.06 | 0.01 | -0.01 | 0.00 |
| O10 | -0.94 | 2.00 | 0.05 | 0.00 | 0.00 | 0.00 |
| H11 | 0.44 | -3.10 | -2.17 | 2.19 | 2.93 | 1.26 |
| H12 | 2.21 | -2.47 | -1.75 | -0.13 | -0.16 | -0.08 |
| H13 | 0.85 | -2.56 | 0.38 | 0.01 | 0.01 | 0.00 |
| H14 | 0.26 | 0.28 | -0.62 | -0.02 | 0.01 | -0.01 |
| H15 | 0.13 | -1.24 | 2.10 | 0.00 | -0.02 | 0.01 |
| H16 | 0.19 | 2.68 | 1.71 | 0.00 | 0.00 | 0.00 |
| H17 | -2.14 | 3.43 | 1.08 | 0.00 | 0.00 | 0.00 |
| H18 | -2.71 | 1.69 | 1.20 | -0.01 | 0.00 | 0.00 |